Heats of reaction, calculated (isolated molecules, 298.15 K, machine-learned potential, ±0.6 kcal/mol)

| reaction | type | reaction enthalpy (kcal/mol) | ΔG (kcal/mol) |
| --- | --- | --- | --- |
| CN=CCC(C)(C)C(N)=O + water, O ⇌ CC(C)(CC=O)C(N)=O + methylamine, CN | reverse of the imine formation with methylamine | 5.5 | 3.9 |
| COC(CNC(C)=O)=NCO + hydrogen chloride, Cl ⇌ COC(CNC(C)=O)=NCCl + water, O | reverse of the exchange of chlorine for hydroxyl | -2.0 | -3.2 |
| C#CCC(Cl)C(=O)OC(C)=O + hydrogen chloride, Cl ⇌ C#CCCC(=O)OC(C)=O + chlorine, ClCl | reverse of the chlorination of a saturated carbon | 25.5 | 24.9 |
| NC(Cl)P(=O)(O)O + hydrogen chloride, Cl ⇌ NCP(=O)(O)O + chlorine, ClCl | reverse of the chlorination of a saturated carbon | 31.4 | 30.6 |
| vinyloxirane, C=CC1CO1 + chloroethane, CCCl ⇌ ClCC=CC1CO1 + methane, C | reverse of the exchange of groups with methane | -3.7 | -2.1 |
| Clc1c[nH]c(C(Cl)c2ccccc2)n1 + hydrogen chloride, Cl ⇌ Clc1c[nH]c(Cc2ccccc2)n1 + chlorine, ClCl | reverse of the chlorination of a saturated carbon | 26.6 | 25.9 |
| CC(=O)OCC(O)CCl ⇌ CC(=O)OCC=CCl + water, O | reverse of the addition of water to the C=C bond | 13.6 | 1.5 |